## Bond dissociation enthalpy by substituent, calculated (isolated molecules, 298.15 K, ±2 kJ/mol)

| substituent | molecule | product | bond dissociation enthalpy (kJ/mol) |
| --- | --- | --- | --- |
| phenyl | Cc1ccc(CC(N)(C#N)c2ccccc2)cc1 | Cc1ccc(C[C](N)c2ccccc2)cc1 + [C]#N | 424 |
| chloromethyl | Cc1ccc(CC(N)(C#N)CCl)cc1 | Cc1ccc(C[C](N)CCl)cc1 + [C]#N | 450 |
| trifluoromethoxy | Cc1ccc(CC(N)(C#N)OC(F)(F)F)cc1 | Cc1ccc(C[C](N)OC(F)(F)F)cc1 + [C]#N | 451 |
| methoxymethyl | COCC(N)(C#N)Cc1ccc(C)cc1 | COC[C](N)Cc1ccc(C)cc1 + [C]#N | 468 |
| tert-butyl | Cc1ccc(CC(N)(C#N)C(C)(C)C)cc1 | Cc1ccc(C[C](N)C(C)(C)C)cc1 + [C]#N | 470 |
| allyl | C=CCC(N)(C#N)Cc1ccc(C)cc1 | C=CC[C](N)Cc1ccc(C)cc1 + [C]#N | 470 |
| H | Cc1ccc(CC(N)C#N)cc1 | Cc1ccc(C[CH]N)cc1 + [C]#N | 472 |

| substituent | molecule | product | bond dissociation enthalpy (kJ/mol) |
| --- | --- | --- | --- |
| 4-methylphenyl | Cc1ccc(CCc2ccc([N+](=O)[O-])cc2)cc1 | [CH2]c1ccc(C)cc1 + [CH2]c1ccc([N+](=O)[O-])cc1 | 276 |
| formyl | O=CCCc1ccc([N+](=O)[O-])cc1 | [CH2]C=O + [CH2]c1ccc([N+](=O)[O-])cc1 | 294 |
| amino | NCCc1ccc([N+](=O)[O-])cc1 | [CH2]N + [CH2]c1ccc([N+](=O)[O-])cc1 | 295 |
| dimethylphosphino | CP(C)CCc1ccc([N+](=O)[O-])cc1 | [CH2]P(C)C + [CH2]c1ccc([N+](=O)[O-])cc1 | 301 |
| hydroxy | O=[N+]([O-])c1ccc(CCO)cc1 | [CH2]c1ccc([N+](=O)[O-])cc1 + [CH2]O | 312 |
| methyl | CCCc1ccc([N+](=O)[O-])cc1 | [CH2]C + [CH2]c1ccc([N+](=O)[O-])cc1 | 321 |
| H | CCc1ccc([N+](=O)[O-])cc1 | [CH3] + [CH2]c1ccc([N+](=O)[O-])cc1 | 323 |
| chloromethyl | O=[N+]([O-])c1ccc(CCCCl)cc1 | [CH2]c1ccc([N+](=O)[O-])cc1 + [CH2]CCl | 324 |
| methylsulfinyl | CS(=O)CCc1ccc([N+](=O)[O-])cc1 | [CH2]S(C)=O + [CH2]c1ccc([N+](=O)[O-])cc1 | 325 |
| aminomethyl | NCCCc1ccc([N+](=O)[O-])cc1 | [CH2]CN + [CH2]c1ccc([N+](=O)[O-])cc1 | 327 |

| substituent | molecule | product | bond dissociation enthalpy (kJ/mol) |
| --- | --- | --- | --- |
| cyclopropyl | CP(C)(=O)c1cccc(CC2CC2)c1 | CP(C)(=O)c1[c]c(CC2CC2)ccc1 + [H] | 465 |
| H | Cc1cccc(P(C)(C)=O)c1 | Cc1[c]c(P(C)(C)=O)ccc1 + [H] | 466 |
| benzyl | CP(C)(=O)c1cccc(CCc2ccccc2)c1 | CP(C)(=O)c1[c]c(CCc2ccccc2)ccc1 + [H] | 467 |
| carboxy | CP(C)(=O)c1cccc(CC(=O)O)c1 | CP(C)(=O)c1[c]c(CC(=O)O)ccc1 + [H] | 467 |
| ethynyl | C#CCc1cccc(P(C)(C)=O)c1 | C#CCc1[c]c(P(C)(C)=O)ccc1 + [H] | 467 |
| fluoro | CP(C)(=O)c1cccc(CF)c1 | CP(C)(=O)c1[c]c(CF)ccc1 + [H] | 468 |
| hydroxy | CP(C)(=O)c1cccc(CO)c1 | CP(C)(=O)c1[c]c(CO)ccc1 + [H] | 469 |